Distorted molecules, calculated positions (Å), relaxed positions (Å), forces (eV/Å, ±0.009) and work on the way back, half of force times distance (eV). Atoms in the order of the SMILES, hydrogens last

## C=C(C)c1cccnc1OC(F)(F)F

atom x y z x0 y0 z0 Fx Fy Fz work
C1 -0.766 2.680 -0.371 -0.800 2.590 -0.400 -2.290 -4.832 -1.860 0.283
C2 -0.976 1.269 -0.471 -0.987 1.268 -0.422 0.509 4.011 1.340 0.028
C3 -2.059 0.640 -1.279 -2.016 0.614 -1.298 2.199 -2.291 -0.145 0.078
C4 -0.236 0.444 0.494 -0.196 0.407 0.493 1.529 -1.220 -1.125 0.054
C5 -0.172 0.686 1.831 -0.187 0.629 1.863 0.657 -0.679 3.092 0.064
C6 0.574 -0.156 2.742 0.568 -0.184 2.704 -0.218 -0.119 -2.936 0.058
C7 1.291 -1.193 2.095 1.297 -1.213 2.138 -0.023 0.536 3.879 0.078
N8 1.337 -1.436 0.823 1.316 -1.449 0.819 -0.692 0.768 -2.152 0.007
C9 0.611 -0.619 0.063 0.599 -0.663 0.056 -0.332 -0.476 0.554 0.011
O10 0.598 -0.838 -1.272 0.623 -0.857 -1.310 0.765 -0.671 -1.486 0.044
C11 1.399 -1.838 -1.857 1.402 -1.832 -1.851 0.453 2.255 0.616 0.009
F12 1.216 -1.740 -3.150 1.223 -1.757 -3.162 -0.276 0.164 -0.506 0.001
F13 1.066 -3.007 -1.468 1.053 -3.047 -1.456 -0.522 -1.754 0.575 0.042
F14 2.702 -1.650 -1.625 2.689 -1.657 -1.600 -0.415 0.102 0.076 0.003
H15 -0.046 3.084 0.253 -0.049 3.041 0.234 1.204 0.696 0.977 -0.026
H16 -1.404 3.275 -1.001 -1.386 3.244 -1.030 0.129 0.459 0.010 -0.006
H17 -1.619 -0.060 -2.045 -1.554 -0.071 -2.006 -0.302 0.519 0.827 0.003
H18 -2.704 0.031 -0.655 -2.717 0.035 -0.694 -0.259 0.133 0.070 0.001
H19 -2.549 1.349 -1.828 -2.574 1.365 -1.853 -1.621 1.808 -1.113 0.049
H20 -0.710 1.496 2.283 -0.782 1.438 2.262 -0.376 0.337 -0.161 0.005
H21 0.577 -0.047 3.818 0.582 -0.026 3.772 -0.002 0.142 -0.218 0.007
H22 1.868 -1.865 2.741 1.895 -1.880 2.743 -0.116 0.108 -0.316 -0.003

Sum of the work: 0.790 eV. Energy above the relaxed shape: 0.799 eV

## C=CC[C@H](O)C(=O)CCC#N

atom x y z x0 y0 z0 Fx Fy Fz work
C1 -1.863 0.005 -1.984 -1.863 0.005 -1.984 0.062 -0.004 -0.006 0.000
C2 -1.621 -1.009 -1.155 -1.621 -1.009 -1.155 -0.079 0.009 0.105 0.000
C3 -0.286 -1.664 -0.997 -0.286 -1.664 -0.997 -0.130 -0.807 -0.709 0.000
C4 0.188 -1.669 0.461 0.188 -1.669 0.461 0.778 -3.076 -2.360 0.000
O5 -0.632 -2.510 1.225 -0.632 -2.510 1.225 0.327 0.799 -0.120 0.000
C6 0.383 -0.340 0.755 0.197 -0.273 1.060 -8.074 1.731 12.982 2.789
O7 -0.421 -0.052 2.080 -0.421 -0.052 2.080 3.487 -1.285 -5.773 0.000
C8 0.996 0.794 0.359 0.996 0.794 0.359 2.892 2.423 -3.060 0.000
C9 1.047 2.080 1.176 1.047 2.080 1.176 -0.379 -0.359 0.483 0.000
C10 1.817 3.110 0.480 1.817 3.110 0.480 -0.018 -0.210 -0.103 0.000
N11 2.432 3.900 -0.095 2.432 3.900 -0.095 0.036 0.076 -0.017 0.000
H12 -1.088 0.408 -2.624 -1.088 0.408 -2.624 -0.002 0.006 -0.003 0.000
H13 -2.845 0.450 -2.058 -2.845 0.450 -2.058 0.000 -0.013 -0.005 0.000
H14 -2.419 -1.399 -0.533 -2.419 -1.399 -0.533 0.044 0.019 -0.017 0.000
H15 -0.338 -2.711 -1.301 -0.338 -2.711 -1.301 -0.046 0.020 -0.093 0.000
H16 0.457 -1.176 -1.631 0.457 -1.176 -1.631 0.023 0.004 -0.014 0.000
H17 1.224 -2.031 0.488 1.224 -2.031 0.488 0.128 -0.705 -0.272 0.000
H18 -0.918 -1.987 1.986 -0.918 -1.987 1.986 0.055 0.359 0.084 0.000
H19 2.000 0.416 0.156 2.000 0.416 0.156 0.636 0.647 -0.560 0.000
H20 0.532 0.978 -0.611 0.532 0.978 -0.611 0.324 0.475 -0.526 0.000
H21 1.499 1.897 2.151 1.499 1.897 2.151 -0.069 -0.041 -0.036 0.000
H22 0.040 2.449 1.359 0.040 2.449 1.359 0.004 -0.069 0.021 0.000

Sum of the work: 2.789 eV. Energy above the relaxed shape: 3.587 eV